Calculated conformers (isolated molecules, atoms numbered as in the SMILES, hydrogens last, machine-learned potential, ±0.1 kcal/mol)

CC(C)(C)[C@@H]1C(=O)N[C@H]1CCl:

conformer: shape | relative energy (kcal/mol)
- 1: C1-C2-C5-C6 45°; N8-C9-C10-Cl11 -68° | 0.00
- 2: C1-C2-C5-C6 168°; N8-C9-C10-Cl11 175° | 0.74
- 3: C1-C2-C5-C6 -75°; N8-C9-C10-Cl11 53° | 1.52

CN(C)CO[C@@H]1C[C@H](Cl)C[C@@H](B(O)O)C1:

- 1: C1-N2-C4-O5 -66°; N2-C4-O5-C6 178°; C4-O5-C6-C7 -82°; C10-C11-B12-O13 -21°; C11-B12-O13-H31 -177°; O5 on C6 equatorial; Cl9 on C8 equatorial; B12 on C11 axial | 0.00
- 2: C1-N2-C4-O5 171°; N2-C4-O5-C6 -68°; C4-O5-C6-C7 -82°; C10-C11-B12-O13 -18°; C11-B12-O13-H31 -177°; O5 on C6 equatorial; Cl9 on C8 equatorial; B12 on C11 axial | 2.35
- 3: C1-N2-C4-O5 62°; N2-C4-O5-C6 172°; C4-O5-C6-C7 -85°; C10-C11-B12-O13 -22°; C11-B12-O13-H31 -176°; O5 on C6 equatorial; Cl9 on C8 equatorial; B12 on C11 axial | 2.51
- 4: C1-N2-C4-O5 -65°; N2-C4-O5-C6 -170°; C4-O5-C6-C7 -74°; C10-C11-B12-O13 153°; C11-B12-O13-H31 -2°; O5 on C6 equatorial; Cl9 on C8 equatorial; B12 on C11 axial | 2.63
- 5: C1-N2-C4-O5 169°; N2-C4-O5-C6 -66°; C4-O5-C6-C7 90°; C10-C11-B12-O13 71°; C11-B12-O13-H31 -180°; O5 on C6 equatorial; Cl9 on C8 equatorial; B12 on C11 axial | 6.57

CN(C)CO[C@@H]1C[C@H](Cl)C[C@H](B(O)O)C1:

- 1: C1-N2-C4-O5 65°; N2-C4-O5-C6 169°; C4-O5-C6-C7 -166°; C10-C11-B12-O13 -147°; C11-B12-O13-H31 -178°; O5 on C6 equatorial; Cl9 on C8 equatorial; B12 on C11 equatorial | 0.00
- 2: C1-N2-C4-O5 -170°; N2-C4-O5-C6 72°; C4-O5-C6-C7 -151°; C10-C11-B12-O13 175°; C11-B12-O13-H31 179°; O5 on C6 equatorial; Cl9 on C8 equatorial; B12 on C11 equatorial | 0.09
- 3: C1-N2-C4-O5 171°; N2-C4-O5-C6 -70°; C4-O5-C6-C7 -85°; C10-C11-B12-O13 7°; C11-B12-O13-H31 179°; O5 on C6 equatorial; Cl9 on C8 equatorial; B12 on C11 equatorial | 0.13
- 4: C1-N2-C4-O5 -65°; N2-C4-O5-C6 -180°; C4-O5-C6-C7 -82°; C10-C11-B12-O13 -174°; C11-B12-O13-H31 1°; O5 on C6 equatorial; Cl9 on C8 equatorial; B12 on C11 equatorial | 0.13
- 5: C1-N2-C4-O5 171°; N2-C4-O5-C6 -69°; C4-O5-C6-C7 -83°; C10-C11-B12-O13 -18°; C11-B12-O13-H31 -178°; O5 on C6 equatorial; Cl9 on C8 equatorial; B12 on C11 equatorial | 0.19